# Reaction thermochemistry (computed, isolated molecules, 298.15 K, ±3 kJ/mol)

| reaction | reaction enthalpy (kJ/mol) |
| --- | --- |
| CC(=O)C=CC(C=O)c1ccc(Cl)cc1Cl + Cl (hydrogen chloride) -> CC(=O)C=CC(C=O)c1ccc(Cl)cc1 + ClCl (chlorine) | 119 |
| CC(O)(O)C=CC(C=O)c1ccc(Cl)cc1 -> CC(=O)C=CC(C=O)c1ccc(Cl)cc1 + O (water) | 12 |
| CC(=O)C=CC(CO)c1ccc(Cl)cc1 -> CC(=O)C=CC(C=O)c1ccc(Cl)cc1 + [H][H] (hydrogen) | 78 |
| CN=C(C)C=CC(C=O)c1ccc(Cl)cc1 + O (water) -> CC(=O)C=CC(C=O)c1ccc(Cl)cc1 + CN (methylamine) | 5 |
| CC(C=CC(C=O)c1ccc(Cl)cc1)=NO + O (water) -> CC(=O)C=CC(C=O)c1ccc(Cl)cc1 + NO (hydroxylamine) | 52 |
| CC(=O)C(Br)CC(C=O)c1ccc(Cl)cc1 -> CC(=O)C=CC(C=O)c1ccc(Cl)cc1 + Br (hydrogen bromide) | 67 |
| CC(O)C=CC(C=O)c1ccc(Cl)cc1 -> CC(=O)C=CC(C=O)c1ccc(Cl)cc1 + [H][H] (hydrogen) | 52 |
| COC(C)(O)C=CC(C=O)c1ccc(Cl)cc1 -> CC(=O)C=CC(C=O)c1ccc(Cl)cc1 + CO (methanol) | 28 |
| CC(=O)CC(C=CC(F)F)C(=O)O + O (water) -> CC(=O)CC(C=O)C=CC(F)F + OO (hydrogen peroxide) | 365 |
| CC(=O)CC(C=CC(F)F)C=NO + O (water) -> CC(=O)CC(C=O)C=CC(F)F + NO (hydroxylamine) | 53 |
| CC=O (acetaldehyde) + CCC(C=O)C=CC(F)F -> CC(=O)CC(C=O)C=CC(F)F + C (methane) | -47 |
| CN=C(C)CC(C=O)C=CC(F)F + O (water) -> CC(=O)CC(C=O)C=CC(F)F + CN (methylamine) | -2 |
| CC(O)CC(C=O)C=CC(F)F -> CC(=O)CC(C=O)C=CC(F)F + [H][H] (hydrogen) | 54 |
| CC(=O)CC(C=O)C(Br)C(Br)C(F)F -> CC(=O)CC(C=O)C=CC(F)F + BrBr (bromine) | 108 |
| CC(=O)CC(C=CC(F)F)CO -> CC(=O)CC(C=O)C=CC(F)F + [H][H] (hydrogen) | 73 |
| CC(=O)CC(C=CC(F)F)C(O)C#N -> CC(=O)CC(C=O)C=CC(F)F + C#N (hydrogen cyanide) | 51 |
| COC(C)(O)CC(C=O)C=CN -> CC(=O)CC(C=O)C=CN + CO (methanol) | 19 |
| CC(=O)CC(C=O)CC(N)Br -> CC(=O)CC(C=O)C=CN + Br (hydrogen bromide) | 57 |
| C=CN + CC(=O)CC(C)C=O -> CC(=O)CC(C=O)C=CN + C (methane) | -27 |
| CC(CC(C=O)C=CN)=NO + O (water) -> CC(=O)CC(C=O)C=CN + NO (hydroxylamine) | 28 |
| CC(=O)CC(C=O)C(O)CN -> CC(=O)CC(C=O)C=CN + O (water) | 21 |
| CC(=O)CC(C=CN)C=NO + O (water) -> CC(=O)CC(C=O)C=CN + NO (hydroxylamine) | 39 |
| CC(=O)CC(Cl)(C=O)C=CN + Cl (hydrogen chloride) -> CC(=O)CC(C=O)C=CN + ClCl (chlorine) | 113 |
| CN=C(C)CC(C=O)C=CN + O (water) -> CC(=O)CC(C=O)C=CN + CN (methylamine) | -1 |
| CC(=O)CC(C=O)C(O)COc1ccccc1 -> CC(=O)CC(C=O)C=COc1ccccc1 + O (water) | 41 |
| CC(=O)CC(Cl)(C=O)C=COc1ccccc1 + Cl (hydrogen chloride) -> CC(=O)CC(C=O)C=COc1ccccc1 + ClCl (chlorine) | 111 |
| CC (ethane) + O=CCC(C=O)C=COc1ccccc1 -> CC(=O)CC(C=O)C=COc1ccccc1 + C (methane) | -44 |
| CC(CC(C=O)C=COc1ccccc1)=NO + O (water) -> CC(=O)CC(C=O)C=COc1ccccc1 + NO (hydroxylamine) | 41 |
| CC(=O)CC(C=COc1ccccc1)C(O)O -> CC(=O)CC(C=O)C=COc1ccccc1 + O (water) | 31 |
| CC(=O)CC(C=O)CC(Br)Oc1ccccc1 -> CC(=O)CC(C=O)C=COc1ccccc1 + Br (hydrogen bromide) | 69 |
| CC(O)(O)CC(C=O)C=COc1ccccc1 -> CC(=O)CC(C=O)C=COc1ccccc1 + O (water) | 21 |
| CC(=O)CC(C=COc1ccccc1)C(O)C#N -> CC(=O)CC(C=O)C=COc1ccccc1 + C#N (hydrogen cyanide) | 62 |